Calculated conformers (gas phase, atoms numbered as in the SMILES, hydrogens last, from a machine-learned potential, ±0.4 kJ/mol):

CNc1cccc(Cc2ccccc2)c1:

conformer: shape, ΔE (kJ/mol)
1: C1-N2-C3-C4 -165°; C6-C7-C8-C9 121°; C7-C8-C9-C10 -63°, 0.00
2: C1-N2-C3-C4 -165°; C6-C7-C8-C9 -119°; C7-C8-C9-C10 -125°, 0.29
3: C1-N2-C3-C4 166°; C6-C7-C8-C9 152°; C7-C8-C9-C10 -68°, 0.46
4: C1-N2-C3-C4 -17°; C6-C7-C8-C9 117°; C7-C8-C9-C10 -64°, 0.99
5: C1-N2-C3-C4 -18°; C6-C7-C8-C9 -64°; C7-C8-C9-C10 -61°, 1.36

CC(C)N1CC[C@H]2COC[C@@H]21:

1: C1-C2-N4-C5 -177°, 0.00
2: C1-C2-N4-C5 161°, 5.77
3: C1-C2-N4-C5 61°, 7.51
4: C1-C2-N4-C5 -172°, 23.48
5: C1-C2-N4-C5 -69°, 26.06

COP(=O)(OC)OCCCCC(F)(F)F:

1: C1-O2-P3-O4 -52°; O2-P3-O5-C6 -52°; O2-P3-O7-C8 -166°; P3-O7-C8-C9 123°; O7-C8-C9-C10 -65°, 0.00
2: C1-O2-P3-O4 178°; O2-P3-O5-C6 -86°; O2-P3-O7-C8 172°; P3-O7-C8-C9 -134°; O7-C8-C9-C10 59°, 0.37
3: C1-O2-P3-O4 45°; O2-P3-O5-C6 168°; O2-P3-O7-C8 -78°; P3-O7-C8-C9 -143°; O7-C8-C9-C10 80°, 0.80
4: C1-O2-P3-O4 -48°; O2-P3-O5-C6 82°; O2-P3-O7-C8 -165°; P3-O7-C8-C9 118°; O7-C8-C9-C10 -66°, 2.73
5: C1-O2-P3-O4 39°; O2-P3-O5-C6 -55°; O2-P3-O7-C8 -80°; P3-O7-C8-C9 -90°; O7-C8-C9-C10 -180°, 4.80

C=C[C@H](S/C=C/c1ccncc1)C(C)(C)C:

1: C1-C2-C3-S4 -115°; C2-C3-S4-C5 66°; C3-S4-C5-C6 164°; C5-C6-C7-C8 1°; C2-C3-C13-C14 -56°, 0.00
2: C1-C2-C3-S4 -113°; C2-C3-S4-C5 66°; C3-S4-C5-C6 -152°; C5-C6-C7-C8 17°; C2-C3-C13-C14 -55°, 1.76
3: C1-C2-C3-S4 15°; C2-C3-S4-C5 68°; C3-S4-C5-C6 164°; C5-C6-C7-C8 -10°; C2-C3-C13-C14 -51°, 7.13
4: C1-C2-C3-S4 -123°; C2-C3-S4-C5 143°; C3-S4-C5-C6 153°; C5-C6-C7-C8 -16°; C2-C3-C13-C14 -63°, 7.41
5: C1-C2-C3-S4 -121°; C2-C3-S4-C5 140°; C3-S4-C5-C6 -165°; C5-C6-C7-C8 14°; C2-C3-C13-C14 -61°, 8.94

C=C[C@H](S/C=C\c1ccncc1)C(C)(C)C:

1: C1-C2-C3-S4 -116°; C2-C3-S4-C5 66°; C3-S4-C5-C6 166°; C5-C6-C7-C8 18°; C2-C3-C13-C14 -57°, 0.00
2: C1-C2-C3-S4 -116°; C2-C3-S4-C5 65°; C3-S4-C5-C6 171°; C5-C6-C7-C8 13°; C2-C3-C13-C14 64°, 0.02
3: C1-C2-C3-S4 -116°; C2-C3-S4-C5 64°; C3-S4-C5-C6 177°; C5-C6-C7-C8 -4°; C2-C3-C13-C14 -57°, 0.30
4: C1-C2-C3-S4 -113°; C2-C3-S4-C5 62°; C3-S4-C5-C6 48°; C5-C6-C7-C8 -149°; C2-C3-C13-C14 -56°, 8.84

CN(c1cccnn1)[C@H]1SCCC[C@H]2CC[C@@]21NN:

1: C1-N2-C3-C4 -6°; C1-N2-C9-S10 118°; C16-C17-N18-N19 -57°; C17-N18-N19-H39 149°; hydrogen bond N18-H···N8 2.23 Å, 0.00
2: C1-N2-C3-C4 -2°; C1-N2-C9-S10 -42°; C16-C17-N18-N19 -62°; C17-N18-N19-H39 -23°, 0.47
3: C1-N2-C3-C4 -3°; C1-N2-C9-S10 -38°; C16-C17-N18-N19 43°; C17-N18-N19-H39 160°, 0.48
4: C1-N2-C3-C4 2°; C1-N2-C9-S10 -43°; C16-C17-N18-N19 -59°; C17-N18-N19-H39 -23°, 0.69
5: C1-N2-C3-C4 -179°; C1-N2-C9-S10 -37°; C16-C17-N18-N19 40°; C17-N18-N19-H39 156°, 8.85